Computed enthalpies of homolysis (isolated molecules, 298.15 K, machine-learned potential, ±0.02 eV)

C=CC=C(C=O)c1ccc(Cl)cc1:

bond: radicals formed; enthalpy of homolysis (eV)
- C-C: [CH]=C + [CH]=C(C=O)c1ccc(Cl)cc1; 5.134
- C-C: C=CC=[C]c1ccc(Cl)cc1 + [CH]=O; 3.913
- C-C: C=CC=[C]C=O + Clc1cc[c]cc1; 5.123
- C-Cl: C=CC=C(C=O)c1cc[c]cc1 + [Cl]; 4.210
- C-H: [CH]=CC=C(C=O)c1ccc(Cl)cc1 + [H]; 4.856
- C-H: C=[C]C=C(C=O)c1ccc(Cl)cc1 + [H]; 4.144
- C-H: C=C[C]=C(C=O)c1ccc(Cl)cc1 + [H]; 4.459
- C-H: C=CC=C([C]=O)c1ccc(Cl)cc1 + [H]; 3.924
- C-H: C=CC=C(C=O)c1[c]cc(Cl)cc1 + [H]; 4.922
- C-H: C=CC=C(C=O)c1c[c]c(Cl)cc1 + [H]; 4.963

C=CC=C(C=O)c1ccc(F)cc1:

- C-C: [CH]=C + [CH]=C(C=O)c1ccc(F)cc1; 5.132
- C-C: C=CC=[C]c1ccc(F)cc1 + [CH]=O; 3.939
- C-C: C=CC=[C]C=O + Fc1cc[c]cc1; 5.130
- C-F: C=CC=C(C=O)c1cc[c]cc1 + [F]; 5.493
- C-H: [CH]=CC=C(C=O)c1ccc(F)cc1 + [H]; 4.855
- C-H: C=[C]C=C(C=O)c1ccc(F)cc1 + [H]; 4.146
- C-H: C=C[C]=C(C=O)c1ccc(F)cc1 + [H]; 4.460
- C-H: C=CC=C([C]=O)c1ccc(F)cc1 + [H]; 3.923
- C-H: C=CC=C(C=O)c1[c]cc(F)cc1 + [H]; 4.927
- C-H: C=CC=C(C=O)c1c[c]c(F)cc1 + [H]; 4.996

C=CC=C(C=O)c1ccc(N)cc1:

- C-C: [CH]=C + [CH]=C(C=O)c1ccc(N)cc1; 5.129
- C-C: C=CC=[C]c1ccc(N)cc1 + [CH]=O; 3.916
- C-C: C=CC=[C]C=O + Nc1cc[c]cc1; 5.162
- C-N: C=CC=C(C=O)c1cc[c]cc1 + [NH2]; 4.544
- C-H: [CH]=CC=C(C=O)c1ccc(N)cc1 + [H]; 4.850
- C-H: C=[C]C=C(C=O)c1ccc(N)cc1 + [H]; 4.119
- C-H: C=C[C]=C(C=O)c1ccc(N)cc1 + [H]; 4.464
- C-H: C=CC=C([C]=O)c1ccc(N)cc1 + [H]; 3.912
- C-H: C=CC=C(C=O)c1[c]cc(N)cc1 + [H]; 4.872
- C-H: C=CC=C(C=O)c1c[c]c(N)cc1 + [H]; 4.910
- N-H: C=CC=C(C=O)c1ccc([NH])cc1 + [H]; 3.931

C=CC=C(C=O)c1cccs1:

- C-C: [CH]=C + [CH]=C(C=O)c1cccs1; 5.024
- C-C: C=CC=[C]c1cccs1 + [CH]=O; 3.746
- C-C: C=CC=[C]C=O + [c]1cccs1; 5.258
- C-H: [CH]=CC=C(C=O)c1cccs1 + [H]; 4.818
- C-H: C=[C]C=C(C=O)c1cccs1 + [H]; 3.933
- C-H: C=C[C]=C(C=O)c1cccs1 + [H]; 4.367
- C-H: C=CC=C([C]=O)c1cccs1 + [H]; 3.824
- C-H: C=CC=C(C=O)c1[c]ccs1 + [H]; 4.975
- C-H: C=CC=C(C=O)c1c[c]cs1 + [H]; 5.008
- C-H: C=CC=C(C=O)c1cc[c]s1 + [H]; 5.095

C=CC=C(C=O)c1ccncc1:

- C-C: [CH]=C + [CH]=C(C=O)c1ccncc1; 5.137
- C-C: C=CC=[C]c1ccncc1 + [CH]=O; 3.920
- C-C: C=CC=[C]C=O + [c]1ccncc1; 5.055
- C-H: [CH]=CC=C(C=O)c1ccncc1 + [H]; 4.857
- C-H: C=[C]C=C(C=O)c1ccncc1 + [H]; 4.174
- C-H: C=C[C]=C(C=O)c1ccncc1 + [H]; 4.455
- C-H: C=CC=C([C]=O)c1ccncc1 + [H]; 3.925
- C-H: C=CC=C(C=O)c1[c]cncc1 + [H]; 4.898
- C-H: C=CC=C(C=O)c1c[c]ncc1 + [H]; 4.650

C=CC=C(CC#N)C(=O)C(C)=O:

- C-C: [CH]=C + [CH]=C(CC#N)C(=O)C(C)=O; 5.033
- C-C: C=CC=[C]C(=O)C(C)=O + [CH2]C#N; 4.035
- C-C: [CH2]C(=CC=C)C(=O)C(C)=O + [C]#N; 4.506
- C-C: C=CC=[C]CC#N + CC(=O)[C]=O; 4.102
- C-C: C=CC=C([C]=O)CC#N + C[C]=O; 3.096
- C-C: C=CC=C(CC#N)C(=O)[C]=O + [CH3]; 3.610
- C-H: [CH]=CC=C(CC#N)C(=O)C(C)=O + [H]; 4.886
- C-H: C=[C]C=C(CC#N)C(=O)C(C)=O + [H]; 4.159
- C-H: C=C[C]=C(CC#N)C(=O)C(C)=O + [H]; 4.430
- C-H: C=CC=C([CH]C#N)C(=O)C(C)=O + [H]; 3.546
- C-H: [CH2]C(=O)C(=O)C(=CC=C)CC#N + [H]; 4.135

C=CC=C(CC(C)=O)C(=O)c1ccncc1:

- C-C: [CH]=C + [CH]=C(CC(C)=O)C(=O)c1ccncc1; 5.029
- C-C: C=CC=[C]C(=O)c1ccncc1 + [CH2]C(C)=O; 4.089
- C-C: [CH2]C(=CC=C)C(=O)c1ccncc1 + C[C]=O; 2.967
- C-C: C=CC=C(C[C]=O)C(=O)c1ccncc1 + [CH3]; 3.720
- C-C: C=CC=[C]CC(C)=O + O=[C]c1ccncc1; 4.212
- C-C: C=CC=C([C]=O)CC(C)=O + [c]1ccncc1; 4.135
- C-H: [CH]=CC=C(CC(C)=O)C(=O)c1ccncc1 + [H]; 4.870
- C-H: C=[C]C=C(CC(C)=O)C(=O)c1ccncc1 + [H]; 4.201
- C-H: C=C[C]=C(CC(C)=O)C(=O)c1ccncc1 + [H]; 4.376
- C-H: C=CC=C([CH]C(C)=O)C(=O)c1ccncc1 + [H]; 3.609
- C-H: [CH2]C(=O)CC(=CC=C)C(=O)c1ccncc1 + [H]; 4.167
- C-H: C=CC=C(CC(C)=O)C(=O)c1[c]cncc1 + [H]; 4.919
- C-H: C=CC=C(CC(C)=O)C(=O)c1c[c]ncc1 + [H]; 4.659

C=CC=C(CC)C(=O)CC:

- C-C: [CH]=C + [CH]=C(CC)C(=O)CC; 5.012
- C-C: C=CC=[C]C(=O)CC + [CH2]C; 4.370
- C-C: [CH2]C(=CC=C)C(=O)CC + [CH3]; 3.205
- C-C: C=CC=[C]CC + CC[C]=O; 4.089
- C-C: C=CC=C([C]=O)CC + [CH2]C; 3.587
- C-C: [CH2]C(=O)C(=CC=C)CC + [CH3]; 3.680
- C-H: [CH]=CC=C(CC)C(=O)CC + [H]; 4.879
- C-H: C=[C]C=C(CC)C(=O)CC + [H]; 4.184
- C-H: C=C[C]=C(CC)C(=O)CC + [H]; 4.352
- C-H: C=CC=C([CH]C)C(=O)CC + [H]; 3.649
- C-H: [CH2]CC(=CC=C)C(=O)CC + [H]; 4.430
- C-H: C=CC=C(CC)C(=O)[CH]C + [H]; 3.982
- C-H: [CH2]CC(=O)C(=CC=C)CC + [H]; 4.411